Calculated conformers (gas phase, atoms numbered as in the SMILES, hydrogens last, ±0.004 eV)

C/N=C(\CC1CC1)OC

conformer	shape	energy above the lowest (eV)
1	N2-C3-C4-C5 78°; C3-C4-C5-C6 79°; N2-C3-O8-C9 -1°	0.000
2	N2-C3-C4-C5 -100°; C3-C4-C5-C6 85°; N2-C3-O8-C9 2°	0.008
3	N2-C3-C4-C5 -91°; C3-C4-C5-C6 -152°; N2-C3-O8-C9 3°	0.013
4	N2-C3-C4-C5 -92°; C3-C4-C5-C6 -46°; N2-C3-O8-C9 1°	0.020

NCC(=S)OCc1ccccc1

conformer	shape	energy above the lowest (eV)
1	H13-N1-C2-C3 -59°; N1-C2-C3-S4 103°; C2-C3-O5-C6 172°; C3-O5-C6-C7 -83°; O5-C6-C7-C8 -61°	0.000
2	H13-N1-C2-C3 -54°; N1-C2-C3-S4 -142°; C2-C3-O5-C6 178°; C3-O5-C6-C7 177°; O5-C6-C7-C8 -96°	0.004
3	H13-N1-C2-C3 -58°; N1-C2-C3-S4 -105°; C2-C3-O5-C6 -180°; C3-O5-C6-C7 -79°; O5-C6-C7-C8 -49°	0.021
4	H13-N1-C2-C3 179°; N1-C2-C3-S4 -139°; C2-C3-O5-C6 -179°; C3-O5-C6-C7 175°; O5-C6-C7-C8 -78°	0.052
5	H13-N1-C2-C3 67°; N1-C2-C3-S4 -78°; C2-C3-O5-C6 -175°; C3-O5-C6-C7 176°; O5-C6-C7-C8 -53°	0.074